Reaction enthalpies from bond strengths (calculated, gas phase, 298.15 K, bond dissociation enthalpies in kcal/mol, machine-learned potential, ±0.6 kcal/mol)

CS(=O)(=O)CNC(=O)OCC#N + O -> CS(=O)(=O)O + CNC(=O)OCC#N
Broken: S-C in CS(=O)(=O)CNC(=O)OCC#N 66.2, O-H in O 118.6
Formed: S-O in CS(=O)(=O)O 90.4, C-H in CNC(=O)OCC#N 94.8
ΔH = 184.8 - 185.2 = -0.4 kcal/mol